Torsional profiles (calculated, isolated molecules, the rest relaxed at each angle, atoms numbered as in the SMILES, hydrogens last, from a machine-learned potential, ±0.4 kJ/mol)

C[S@@](=O)C1=CC(=O)OC1=O:

C1-S2-C4-C5 angle (degrees): torsional energy (kJ/mol)
0: 25
60: 34
120: 19
180: 22
240: 0
300: 24

N#CC[C@@H]1C=CC=CC1=O:

C2-C3-C4-C5 angle (degrees): torsional energy (kJ/mol)
0: 15
60: 3
120: 30
180: 16
240: 15
300: 0

O=[N+]([O-])c1ccnc(C(F)F)n1:

O1-N2-C4-C5 angle (degrees): torsional energy (kJ/mol)
0: 0
60: 7
120: 6
180: 0
240: 6
300: 7